Conformers of CC(C)(C)C(=O)N1[C@@H](O)[C@H](C#N)[C@@H](S)C[C@H]2CCC[C@@H]21, computed (isolated molecules, atoms numbered as in the SMILES, hydrogens last, ±0.004 eV)

| conformer | shape | ΔE (eV) |
| --- | --- | --- |
| 1 | C1-C2-C5-O6 17°; C2-C5-N7-C8 -178°; N7-C8-O9-H31 57°; C10-C13-S14-H34 -57°; hydrogen bond O9-H···O6 1.86 Å | 0.000 |
| 2 | C1-C2-C5-O6 129°; C2-C5-N7-C8 -17°; N7-C8-O9-H31 -61°; C10-C13-S14-H34 -57° | 0.002 |
| 3 | C1-C2-C5-O6 16°; C2-C5-N7-C8 -179°; N7-C8-O9-H31 57°; C10-C13-S14-H34 -173°; hydrogen bond O9-H···O6 1.87 Å | 0.094 |
| 4 | C1-C2-C5-O6 -21°; C2-C5-N7-C8 165°; N7-C8-O9-H31 59°; C10-C13-S14-H34 -57°; hydrogen bond O9-H···O6 1.86 Å | 0.105 |